# Isomers, computed (gas phase, 298.15 K, from a machine-learned potential, ±0.03 eV)

## C5H2F3N3O

| isomer | relative enthalpy (eV) |
| --- | --- |
| N#Cc1cn[nH]c1OC(F)(F)F | 0.000 |
| [N-]=[N+]=Nc1ccc(C(F)(F)F)o1 | 1.368 |
| C#COc1nn[nH]c1C(F)(F)F | 2.927 |

## C13H16ClN3O3S

| isomer | relative enthalpy (eV) |
| --- | --- |
| CC(=O)[C@@H]1[C@@H](Cl)[C@@H]1NS(=O)(=O)c1nncc2c1CCCC2 | 0.000 |
| C#CN([C@@H]1CCCC[C@H]1NO)S(=O)(=O)c1ccnc(Cl)c1 | 2.067 |